Relaxed molecules, computed positions (Å). Atoms in no particular order

atom  x (Å)   y (Å)   z (Å)
N1    2.181   4.841   0.219
H2    -4.333  -2.953  0.578
C3    0.088   -2.154  -0.079
C4    1.608   3.648   -0.374
C5    -2.410  -1.089  0.452
H6    -3.331  -4.318  0.084
H7    -3.383  -0.664  0.664
C8    1.204   0.027   0.476
H9    0.694   1.285   -1.271
C10   -0.009  -0.821  0.312
C11   2.315   -0.025  -0.517
C12   -1.051  -2.943  -0.203
C13   -2.316  -2.423  0.057
O14   2.990   4.728   1.129
H15   -0.952  -3.980  -0.502
H16   1.496   0.225   1.500
H17   3.329   0.092   -0.165
O18   1.801   5.907   -0.252
H19   -1.369  0.736   0.885
C20   -1.275  -0.298  0.578
H21   2.674   2.385   0.875
H22   2.193   -0.671  -1.373
C23   -3.548  -3.269  -0.106
C24   1.416   1.195   -0.472
C25   1.954   2.441   0.067
H26   0.913   3.874   -1.164
H27   -3.941  -3.190  -1.120
H28   1.063   -2.580  -0.281

SMILES: Cc1ccc([C@H]2C[C@@H]2/C=C/[N+](=O)[O-])cc1

atom  x (Å)   y (Å)   z (Å)
O1    -1.513  -0.267  0.667
Si2   0.938   0.401   1.533
H3    0.179   2.031   -0.115
C4    -0.335  -0.921  1.113
O5    1.258   1.445   -2.427
H6    0.504   1.165   2.719
C7    1.568   0.827   -1.174
H8    -0.550  -1.553  1.984
H9    -0.463  0.337   -1.843
H10   -3.380  -0.619  -0.027
H11   -2.172  -1.831  -0.518
H12   0.053   -1.585  0.328
H13   -2.795  -1.822  1.147
C14   0.589   0.228   -2.079
H15   2.211   -0.288  1.848
H16   1.859   2.338   0.310
C17   1.141   1.550   0.068
H18   0.861   -0.630  -2.683
H19   2.561   0.386   -1.153
C20   -2.515  -1.190  0.299

SMILES: COC[SiH2]C[C@H]1CO1

atom  x (Å)   y (Å)   z (Å)
C1    -1.684  -0.089  0.441
C2    -2.148  -2.650  0.314
O3    0.085   -1.148  1.624
C4    -2.525  -1.275  0.857
C5    1.367   2.713   -0.878
F6    3.609   3.387   -0.894
H7    -0.619  1.952   -0.749
C8    2.677   2.522   -0.477
H9    1.118   3.549   -1.513
H10   -3.066  -3.229  0.229
O11   -3.466  -1.155  1.602
C12   -0.238  -0.248  0.874
H13   2.347   -0.252  1.408
H14   -2.106  0.808   0.895
C15   0.407   1.809   -0.442
C16   -0.814  -2.574  -1.989
C17   0.759   0.739   0.380
C18   -1.420  -2.626  -0.949
C19   3.062   1.471   0.340
C20   2.092   0.581   0.769
H21   4.099   1.368   0.625
H22   -1.727  0.017   -0.645
H23   -1.528  -3.116  1.082
H24   -0.276  -2.550  -2.904

SMILES: C#CCC(=O)CC(=O)c1ccc(F)cc1

atom  x (Å)   y (Å)   z (Å)
H1    -1.441  0.124   0.610
C2    0.177   1.400   -1.352
C3    0.055   -3.559  -0.331
C4    0.552   0.772   1.141
O5    -1.627  2.411   -0.162
H6    1.942   1.711   -0.174
C7    -0.568  2.690   -1.074
C8    -0.207  -1.574  0.657
C9    1.148   0.965   -0.254
O10   0.972   -2.102  1.090
H11   -0.975  3.090   -2.006
Br12  -1.250  -0.389  3.015
H13   1.629   0.036   -0.567
H14   0.114   3.436   -0.653
H15   -0.091  -4.439  -0.931
H16   -1.752  -2.261  -0.705
C17   1.110   -3.308  0.481
H18   0.746   1.531   -2.274
C19   -0.808  -2.424  -0.215
H20   -0.558  0.618   -1.553
H21   0.165   1.713   1.527
H22   2.000   -3.857  0.726
H23   -2.092  3.227   0.030
C24   -0.581  -0.241  1.160
H25   1.336   0.432   1.817

SMILES: OCCCC[C@H](Br)c1ccco1

atom  x (Å)   y (Å)   z (Å)
H1    -0.905  -1.829  5.197
H2    -2.568  -0.226  5.053
H3    2.852   -1.987  0.557
C4    0.583   -0.586  -0.223
C5    -1.585  1.484   -3.516
C6    -0.633  2.033   -4.367
C7    1.750   -1.099  -1.003
O8    -1.453  -0.901  1.468
H9    -1.888  -2.281  3.807
C10   0.419   0.933   -0.342
C11   2.786   -1.763  -0.497
C12   1.004   1.895   -2.604
C13   0.663   2.239   -3.908
H14   1.408   2.669   -4.563
H15   -1.986  0.722   -1.549
H16   1.708   -0.883  -2.064
H17   1.349   1.407   -0.029
H18   -0.900  2.300   -5.381
C19   0.057   1.344   -1.743
C20   -1.242  1.144   -2.213
H21   -2.596  1.325   -3.863
O22   0.776   -0.929  1.159
H23   0.557   -2.349  3.303
H24   -0.335  -1.063  -0.569
C25   -1.223  -1.508  4.206
H26   -0.369  1.235   0.346
H27   3.590   -2.095  -1.137
C28   -0.335  -1.052  1.901
N29   -1.861  -0.201  4.332
H30   -2.330  0.020   3.464
C31   0.006   -1.408  3.323
H32   2.014   2.055   -2.250
H33   0.685   -0.644  3.704

SMILES: C=C[C@H](Cc1ccccc1)OC(=O)CCN

atom  x (Å)   y (Å)   z (Å)
C1    0.369   2.223   1.629
H2    -1.543  -2.147  0.206
C3    -0.680  2.128   0.499
C4    1.330   -1.766  -1.280
H5    1.033   3.084   1.631
C6    -0.402  0.609   0.435
H7    0.325   0.487   -1.576
C8    0.945   0.872   1.148
H9    -0.374  -3.371  -0.350
H10   1.740   1.009   0.416
O11   2.181   -0.976  -1.617
C12   -0.873  -2.440  -0.593
H13   -1.361  -0.021  -1.398
H14   -1.085  0.076   1.102
H15   1.272   0.158   1.901
H16   -0.327  2.618   -0.408
H17   -1.696  2.453   0.708
N18   0.071   -1.428  -0.870
C19   -0.375  -0.040  -0.929
H20   1.497   -2.853  -1.256
Cl21  -1.952  -2.806  -2.007
H22   -0.097  2.130   2.608

SMILES: O=CN(CCl)CC1CCC1